**Computed conformers (isolated molecules, atoms numbered as in the SMILES, hydrogens last, ±0.4 kJ/mol)**

**Nc1ccc(CC=C=COc2ccccc2)cc1**

conformer	shape	ΔE (kJ/mol)
1	H19-N1-C2-C3 -154°; C4-C5-C6-C7 -91°; C5-C6-C7-C8 -1°; C8-C9-O10-C11 -125°; C9-O10-C11-C12 -158°	0.00
2	H19-N1-C2-C3 156°; C4-C5-C6-C7 -131°; C5-C6-C7-C8 -117°; C8-C9-O10-C11 0°; C9-O10-C11-C12 -106°	3.17
3	H19-N1-C2-C3 -157°; C4-C5-C6-C7 -79°; C5-C6-C7-C8 -66°; C8-C9-O10-C11 3°; C9-O10-C11-C12 -98°	8.84
4	H19-N1-C2-C3 -156°; C4-C5-C6-C7 -108°; C5-C6-C7-C8 -117°; C8-C9-O10-C11 -143°; C9-O10-C11-C12 -156°	11.92
5	H19-N1-C2-C3 156°; C4-C5-C6-C7 46°; C5-C6-C7-C8 -122°; C8-C9-O10-C11 -145°; C9-O10-C11-C12 24°	12.35

**Nc1ccc(CC=C=Cc2ccc(F)cc2)cc1**

conformer	shape	ΔE (kJ/mol)
1	H19-N1-C2-C3 -157°; C4-C5-C6-C7 -78°; C5-C6-C7-C8 108°; C8-C9-C10-C11 177°	0.00
2	H19-N1-C2-C3 26°; C4-C5-C6-C7 -84°; C5-C6-C7-C8 -2°; C8-C9-C10-C11 0°	0.05
3	H19-N1-C2-C3 29°; C4-C5-C6-C7 -81°; C5-C6-C7-C8 37°; C8-C9-C10-C11 -165°	1.87
4	H19-N1-C2-C3 28°; C4-C5-C6-C7 77°; C5-C6-C7-C8 -117°; C8-C9-C10-C11 -178°	3.08

**O=C(O)C=C=CCc1ccncc1**

conformer	shape	ΔE (kJ/mol)
1	O1-C2-O3-H14 0°; O1-C2-C4-C5 4°; C5-C6-C7-C8 108°; C6-C7-C8-C9 133°	0.00
2	O1-C2-O3-H14 0°; O1-C2-C4-C5 178°; C5-C6-C7-C8 -111°; C6-C7-C8-C9 -134°	0.72
3	O1-C2-O3-H14 1°; O1-C2-C4-C5 -177°; C5-C6-C7-C8 2°; C6-C7-C8-C9 76°	2.09
4	O1-C2-O3-H14 0°; O1-C2-C4-C5 -179°; C5-C6-C7-C8 -121°; C6-C7-C8-C9 77°	4.61
5	O1-C2-O3-H14 0°; O1-C2-C4-C5 2°; C5-C6-C7-C8 -120°; C6-C7-C8-C9 84°	6.11

**O=C(O)CC=C=CCBr**

conformer	shape	ΔE (kJ/mol)
1	O1-C2-O3-H10 0°; O1-C2-C4-C5 -11°; C2-C4-C5-C6 -134°; C6-C7-C8-Br9 -115°	0.00
2	O1-C2-O3-H10 0°; O1-C2-C4-C5 9°; C2-C4-C5-C6 129°; C6-C7-C8-Br9 -113°	0.35
3	O1-C2-O3-H10 0°; O1-C2-C4-C5 -10°; C2-C4-C5-C6 -131°; C6-C7-C8-Br9 114°	1.20
4	O1-C2-O3-H10 0°; O1-C2-C4-C5 -11°; C2-C4-C5-C6 -130°; C6-C7-C8-Br9 -115°	1.41
5	O1-C2-O3-H10 -1°; O1-C2-C4-C5 121°; C2-C4-C5-C6 -115°; C6-C7-C8-Br9 115°	2.82